# Electron affinities of radicals, calculated (gas phase, 298.15 K, ±0.02 eV)

| radical | anion | electron affinity (eV) |
| --- | --- | --- |
| [CH2]S(=O)(=O)C1CCN(S)C(=O)C1 | [CH2-]S(=O)(=O)C1CCN(S)C(=O)C1 | 2.704 |
| CS(=O)(=O)[C]1CCN(S)C(=O)C1 | CS(=O)(=O)[C-]1CCN(S)C(=O)C1 | 2.368 |
| CS(=O)(=O)C1CCN([S])C(=O)C1 | CS(=O)(=O)C1CCN([S-])C(=O)C1 | 2.376 |
| CS(=O)(=O)C1[CH]C(=O)N(S)CC1 | CS(=O)(=O)C1[CH-]C(=O)N(S)CC1 | 2.546 |
| Cc1cnnc([N]Cc2ccccc2)n1 | Cc1cnnc([N-]Cc2ccccc2)n1 | 2.703 |